## Vibrations, calculated (isolated molecules, harmonic)

### O=C[C@@H]1NCC[C@@H]2SCC[C@H]2O1, C8H13NO2S

Frequencies (harmonic, cm-1): 58, 73, 124, 142, 184, 229, 288, 302, 317, 346, 394, 418, 450, 506, 537, 646, 697, 703, 734, 803, 834, 847, 867, 928, 945, 976, 999, 1009, 1032, 1060, 1067, 1089, 1127, 1149, 1173, 1200, 1207, 1242, 1265, 1300, 1308, 1320, 1332, 1355, 1367, 1384, 1394, 1399, 1406, 1415, 1486, 1492, 1499, 1508, 1533, 1778, 2980, 3010, 3026, 3043, 3044, 3056, 3063, 3072, 3077, 3092, 3110, 3132, 3546
Zero-point energy: 132.2 kcal/mol
Entropy at 298.15 K (vibrations below 60 cm^-1 counted as 60): 434.3 J/(mol K)
Rotational constants (GHz): 1.366, 0.630, 0.502

### CN[C@@H]1COC[C@H](/C=N/c2ccsc2)OC1, C11H16N2O2S

Frequencies (harmonic, cm-1): 12, 26, 55, 62, 90, 121, 140, 205, 211, 234, 270, 295, 314, 324, 355, 369, 467, 479, 502, 511, 553, 616, 638, 687, 701, 732, 737, 764, 806, 831, 851, 863, 890, 894, 914, 926, 958, 970, 974, 988, 1065, 1085, 1093, 1099, 1121, 1150, 1170, 1176, 1182, 1202, 1244, 1257, 1273, 1298, 1316, 1327, 1350, 1356, 1364, 1381, 1393, 1411, 1418, 1420, 1455, 1458, 1489, 1498, 1502, 1504, 1519, 1538, 1573, 1699, 2965, 2993, 2998, 3010, 3016, 3027, 3066, 3072, 3099, 3108, 3119, 3120, 3222, 3254, 3259, 3525
Zero-point energy: 166.7 kcal/mol
Entropy at 298.15 K (vibrations below 60 cm^-1 counted as 60): 523.3 J/(mol K)
Rotational constants (GHz): 1.067, 0.196, 0.186

### CC(C)c1ccc2ncncc2c1, C11H12N2

Frequencies (harmonic, cm-1): 42, 85, 171, 174, 192, 232, 256, 271, 350, 381, 418, 432, 485, 526, 562, 562, 653, 680, 703, 796, 802, 862, 869, 892, 931, 933, 950, 973, 974, 998, 1006, 1062, 1096, 1139, 1164, 1173, 1210, 1236, 1269, 1295, 1334, 1350, 1355, 1399, 1404, 1415, 1424, 1452, 1470, 1493, 1498, 1510, 1515, 1535, 1612, 1622, 1676, 3034, 3035, 3039, 3107, 3112, 3118, 3120, 3148, 3163, 3180, 3192, 3209
Zero-point energy: 130.6 kcal/mol
Entropy at 298.15 K (vibrations below 60 cm^-1 counted as 60): 428.2 J/(mol K)
Rotational constants (GHz): 2.207, 0.461, 0.415

### COC(=O)/C=C/C(=O)OO, C5H6O5

Frequencies (harmonic, cm-1): 38, 89, 94, 107, 152, 224, 229, 268, 280, 339, 404, 481, 521, 659, 691, 783, 789, 908, 909, 950, 1009, 1019, 1045, 1177, 1186, 1218, 1248, 1330, 1351, 1479, 1497, 1506, 1507, 1711, 1783, 1790, 3070, 3154, 3189, 3214, 3217, 3517
Zero-point energy: 71.7 kcal/mol
Entropy at 298.15 K (vibrations below 60 cm^-1 counted as 60): 422.7 J/(mol K)
Rotational constants (GHz): 5.398, 0.478, 0.441

### N#Cc1ccc(-c2ccnc(O)c2)cc1, C12H8N2O

Frequencies (harmonic, cm-1): 51, 59, 85, 143, 165, 222, 258, 277, 341, 410, 421, 475, 495, 520, 523, 550, 564, 572, 645, 670, 706, 747, 758, 797, 836, 857, 864, 892, 922, 981, 987, 994, 1009, 1039, 1068, 1124, 1131, 1197, 1201, 1224, 1262, 1279, 1302, 1334, 1346, 1366, 1434, 1485, 1519, 1556, 1594, 1622, 1658, 1670, 2281, 3186, 3194, 3195, 3211, 3212, 3213, 3214, 3788
Zero-point energy: 108.2 kcal/mol
Entropy at 298.15 K (vibrations below 60 cm^-1 counted as 60): 450.6 J/(mol K)
Rotational constants (GHz): 2.145, 0.265, 0.241